Bond dissociation enthalpies, computed (isolated molecules, 298.15 K, ±1.8 kJ/mol):

**CC(N)CS**

| bond | radicals formed | bond dissociation enthalpy (kJ/mol) |
| --- | --- | --- |
| C-C | [CH3] (methyl radical) + N[CH]CS | 344.2 |
| C-N | C[CH]CS + [NH2] (amino radical) | 360.1 |
| C-C | C[CH]N + [CH2]S | 326.0 |
| C-S | [CH2]C(C)N + [SH] (sulfanyl radical) | 320.4 |
| C-H | [CH2]C(N)CS + [H] (hydrogen atom) | 427.7 |
| C-H | C[C](N)CS + [H] (hydrogen atom) | 376.6 |
| N-H | CC([NH])CS + [H] (hydrogen atom) | 422.6 |
| C-H | CC(N)[CH]S + [H] (hydrogen atom) | 392.1 |
| S-H | CC(N)C[S] + [H] (hydrogen atom) | 364.3 |

**CC(N)C[N+](=O)[O-]**

| bond | radicals formed | bond dissociation enthalpy (kJ/mol) |
| --- | --- | --- |
| C-C | [CH3] (methyl radical) + N[CH]C[N+](=O)[O-] | 335.2 |
| C-N | C[CH]C[N+](=O)[O-] + [NH2] (amino radical) | 358.5 |
| C-C | C[CH]N + [CH2][N+](=O)[O-] | 350.2 |
| C-H | [CH2]C(N)C[N+](=O)[O-] + [H] (hydrogen atom) | 429.5 |
| C-H | C[C](N)C[N+](=O)[O-] + [H] (hydrogen atom) | 371.2 |
| N-H | CC([NH])C[N+](=O)[O-] + [H] (hydrogen atom) | 421.8 |
| C-H | CC(N)[CH][N+](=O)[O-] + [H] (hydrogen atom) | 407.4 |
| C-N | [CH2]C(C)N + O=[N+][O-] | 260.7 |